**Proton affinities (calculated, isolated molecules, 298.15 K, from a machine-learned potential, ±0.6 kcal/mol)**

CS(=O)(=O)c1ccc2cc(N)oc2c1:

| ion formed | atom | proton affinity (kcal/mol) |
| --- | --- | --- |
| CS(=O)(=[OH+])c1ccc2cc(N)oc2c1 | O | 206.2 |
| CS(=O)(=O)c1ccc2cc([NH3+])oc2c1 | N | 194.9 |

NCc1cccc(OCO)c1:

| ion formed | atom | proton affinity (kcal/mol) |
| --- | --- | --- |
| [NH3+]Cc1cccc(OCO)c1 | N | 223.3 |
| NCc1cccc([OH+]CO)c1 | O | 193.4 |
| NCc1cccc(OC[OH2+])c1 | O | 190.7 |